Reaction thermochemistry, calculated (isolated molecules, 298.15 K, ±2 kJ/mol):

reaction: ΔH (kJ/mol) | ΔG (kJ/mol)
CSN1CCOC(C)C1 + chlorine, ClCl = CSN1CC(C)OC(Cl)C1 + hydrogen chloride, Cl: -135.2 | -132.8
CSN1CCOC(C)C1 + chlorine, ClCl = CSN1CCOC(CCl)C1 + hydrogen chloride, Cl: -113.7 | -112.0
CC(=O)ON=CN(C)C + chlorine, ClCl = CN(C)C=NOC(=O)CCl + hydrogen chloride, Cl: -98.2 | -95.5
CC(=O)ON=CN(C)C + methane, C = ethane, CC + CN(C)C=NOC=O: 34.2 | 30.1
CC(=O)ON=CN(C)C + chlorine, ClCl = CC(=O)ON=CN(C)CCl + hydrogen chloride, Cl: -132.0 | -131.7
CC(=O)ON=CN(C)C + hydrogen, [H][H] = CC(=O)ONCN(C)C: -52.0 | -15.6
NN(N)C(=O)O + methanol, CO = COC(=O)N(N)N + water, O: -1.0 | -0.9
NN(N)C(=O)O + methylamine, CN = CNC(=O)N(N)N + water, O: -34.1 | -33.4
NN(N)C(=O)O + water, O = NNN + O=C(O)O: 29.3 | 25.3
OCCC(O)CBr + methane, C = CC(O)CBr + ethanol, CCO: 16.7 | 6.2
OCCC(O)CBr = C=C(O)CCO + hydrogen bromide, Br: 54.4 | 9.9
OCCC(O)CBr = OCCC=CBr + water, O: 60.9 | 11.0
OCCC(O)CBr + methane, C = bromoethane, CCBr + OCCCO: 32.3 | 22.3
O=C(OCCl)C(O)F + methane, C = CC(O)F + O=COCCl: 15.2 | 5.6
O=C(OCCl)C(O)F = O=C(F)C(=O)OCCl + hydrogen, [H][H]: 71.1 | 34.1
O=C(OCCl)C(O)F + methane, C = CC(=O)OCCl + OCF: 10.4 | -2.5
O=C(OCCl)C(O)F + water, O = O=C(OCO)C(O)F + hydrogen chloride, Cl: -13.1 | -9.0
FC(F)C1CCC(S)C1 + methane, C = CC1CCC(S)C1 + FCF: 41.2 | 32.6
FC(F)C1CCC(S)C1 + chlorine, ClCl = FC(F)C1CC(S)C(Cl)C1 + hydrogen chloride, Cl: -130.7 | -127.8
FC(F)C1CCC(S)C1 + chlorine, ClCl = FC(F)C1CC(S)CC1Cl + hydrogen chloride, Cl: -123.7 | -121.5
CC(=O)CC=CB(O)O + methane, C = C=CB(O)O + 2-butanone, CCC(C)=O: 30.3 | 14.2
CC(=O)CC=CB(O)O + hydrogen, [H][H] = CC(O)CC=CB(O)O: -49.9 | -18.5
CC(=O)CC=CB(O)O + 1,3-butadiene, C=CC=C = CC(=O)CC1CC=CCC1B(O)O: -153.5 | -90.8
CC(=O)CC=CB(O)O + hydroxylamine, NO = CC(CC=CB(O)O)=NO + water, O: -36.5 | -34.4
CS(=O)(=O)COCC#N + chlorine, ClCl = CS(=O)(=O)C(Cl)OCC#N + hydrogen chloride, Cl: -104.0 | -101.6
CS(=O)(=O)COCC#N + chlorine, ClCl = N#CCOCS(=O)(=O)CCl + hydrogen chloride, Cl: -93.8 | -91.0
CS(=O)(=O)COCC#N + water, O = CS(=O)(=O)COCC(N)=O: -93.9 | -44.4
CS(=O)(=O)COCC#N + methane, C = acetonitrile, CC#N + COCS(C)(=O)=O: -5.5 | -11.8
NC(=O)CCCC(=O)O + chlorine, ClCl = NC(=O)C(Cl)CCC(=O)O + hydrogen chloride, Cl: -118.2 | -108.3
NC(=O)CCCC(=O)O + methanol, CO = COC(=O)CCCC(N)=O + water, O: -23.4 | -13.2
NC(=O)CCCC(=O)O + methylamine, CN = CNC(=O)CCCC(N)=O + water, O: -34.6 | -26.7
NC(=O)CCCC(=O)O + chlorine, ClCl = NC(=O)CC(Cl)CC(=O)O + hydrogen chloride, Cl: -124.8 | -117.6
CC(=O)CC(C)C#N + water, O = CC(=O)CC(C)C(N)=O: -80.7 | -31.4
CC(=O)CC(C)C#N + methane, C = ethane, CC + CC(C#N)CC=O: 44.0 | 42.7
CC(=O)CC(C)C#N + hydrogen, [H][H] = CC(O)CC(C)C#N: -61.8 | -23.2
CC(=O)CC(C)C#N + hydroxylamine, NO = CC(CC(C)C#N)=NO + water, O: -45.7 | -36.2
CSCON=O + hydrogen peroxide, OO = CS(=O)CON=O + water, O: -208.8 | -201.3
CSCON=O + chlorine, ClCl = O=NOCSCCl + hydrogen chloride, Cl: -113.2 | -110.1
CSCON=O + water, O = CSCO + O=NO: 14.8 | 11.1
CSCON=O + chlorine, ClCl = CSC(Cl)ON=O + hydrogen chloride, Cl: -116.4 | -114.3
O=NOCB(O)O + water, O = OCB(O)O + O=NO: 21.1 | 14.8
O=NOCB(O)O + chlorine, ClCl = O=NOC(Cl)B(O)O + hydrogen chloride, Cl: -99.9 | -100.7